**Acidities, computed (isolated molecules, 298.15 K, machine-learned potential, ±0.5 kcal/mol)**

NCc1n[nH]nc1NN:

| ion formed | atom | deprotonation enthalpy (kcal/mol) |
| --- | --- | --- |
| NCc1n[n-]nc1NN | N | 344.3 |
| NCc1n[nH]nc1[N-]N | N | 361.8 |
| [NH-]Nc1n[nH]nc1CN | N | 375.8 |
| [NH-]Cc1n[nH]nc1NN | N | 380.4 |

Fc1c[nH]nn1:

| ion formed | atom | deprotonation enthalpy (kcal/mol) |
| --- | --- | --- |
| Fc1c[n-]nn1 | N | 335.4 |

COC(=N)CS(C)=O:

| ion formed | atom | deprotonation enthalpy (kcal/mol) |
| --- | --- | --- |
| COC(=N)[CH-]S(C)=O | C | 355.3 |
| [CH2-]S(=O)CC(=N)OC | C | 366.8 |